**Conformers (computed, isolated molecules, atoms numbered as in the SMILES, hydrogens last, from a machine-learned potential, ±0.1 kcal/mol)**

CC(C)(C)[C@@H]1CC[C@@H]2CC[C@@H](CSC3CCCCCC3)[C@H]2N1

| conformer | shape | relative energy (kcal/mol) |
| --- | --- | --- |
| 1 | C1-C2-C5-C6 -67°; C10-C11-C12-S13 59°; C11-C12-S13-C14 172°; C12-S13-C14-C15 -74° | 0.00 |
| 2 | C1-C2-C5-C6 177°; C10-C11-C12-S13 59°; C11-C12-S13-C14 166°; C12-S13-C14-C15 70° | 0.13 |
| 3 | C1-C2-C5-C6 55°; C10-C11-C12-S13 -162°; C11-C12-S13-C14 175°; C12-S13-C14-C15 71° | 0.24 |
| 4 | C1-C2-C5-C6 56°; C10-C11-C12-S13 -59°; C11-C12-S13-C14 -60°; C12-S13-C14-C15 -53° | 1.03 |
| 5 | C1-C2-C5-C6 57°; C10-C11-C12-S13 -62°; C11-C12-S13-C14 -170°; C12-S13-C14-C15 74° | 1.32 |

CC(C)(C)[C@@H]1CC[C@H]2CC[C@@H](CSC3CCCCCC3)[C@@H]2N1

| conformer | shape | relative energy (kcal/mol) |
| --- | --- | --- |
| 1 | C1-C2-C5-C6 -62°; C10-C11-C12-S13 -173°; C11-C12-S13-C14 -161°; C12-S13-C14-C15 -161°; C2 on C5 equatorial; C9 on C8 equatorial; C11 on C21 equatorial | 0.00 |
| 2 | C1-C2-C5-C6 -62°; C10-C11-C12-S13 -171°; C11-C12-S13-C14 -167°; C12-S13-C14-C15 -160°; C2 on C5 equatorial; C9 on C8 equatorial; C11 on C21 equatorial | 0.70 |
| 3 | C1-C2-C5-C6 180°; C10-C11-C12-S13 172°; C11-C12-S13-C14 86°; C12-S13-C14-C15 -58°; C2 on C5 equatorial; C9 on C8 equatorial; C11 on C21 equatorial | 1.15 |
| 4 | C1-C2-C5-C6 -62°; C10-C11-C12-S13 -62°; C11-C12-S13-C14 -60°; C12-S13-C14-C15 -52°; C2 on C5 equatorial; C9 on C8 equatorial; C11 on C21 equatorial | 1.17 |
| 5 | C1-C2-C5-C6 60°; C10-C11-C12-S13 -63°; C11-C12-S13-C14 -178°; C12-S13-C14-C15 -160°; C2 on C5 equatorial; C9 on C8 equatorial; C11 on C21 equatorial | 1.75 |

CC(C)(C)[C@@H]1CC[C@H]2CC[C@H]2C1

| conformer | shape | relative energy (kcal/mol) |
| --- | --- | --- |
| 1 | C1-C2-C5-C6 178° | 0.00 |
| 2 | C1-C2-C5-C6 -165° | 2.39 |
| 3 | C1-C2-C5-C6 -51° | 2.56 |

CC(C)(C)[C@@H]1CC[C@@H]2CC[C@@H]2[C@@H]1[Si](C)(C)C

| conformer | shape | relative energy (kcal/mol) |
| --- | --- | --- |
| 1 | C1-C2-C5-C6 -70°; C11-C12-Si13-C14 -80° | 0.00 |
| 2 | C1-C2-C5-C6 178°; C11-C12-Si13-C14 -74° | 1.06 |
| 3 | C1-C2-C5-C6 -88°; C11-C12-Si13-C14 177°; C2 on C5 axial; C9 on C8 axial; C10 on C11 axial; Si13 on C12 equatorial | 2.24 |

CC(C)(C)[C@@H]1CC[C@@H]2CC[C@@H]2[C@H]1[Si](C)(C)C

| conformer | shape | relative energy (kcal/mol) |
| --- | --- | --- |
| 1 | C1-C2-C5-C6 -52°; C11-C12-Si13-C14 -66° | 0.00 |
| 2 | C1-C2-C5-C6 -45°; C11-C12-Si13-C14 -175° | 2.60 |

CC(C)(C)C1CC[C@@H]2CCCC[C@H]2CC1

| conformer | shape | relative energy (kcal/mol) |
| --- | --- | --- |
| 1 | C1-C2-C5-C6 176°; C7 on C8 equatorial; C14 on C13 equatorial | 0.00 |
| 2 | C1-C2-C5-C6 -66° | 5.32 |
| 3 | C1-C2-C5-C6 175° | 5.35 |
| 4 | C1-C2-C5-C6 -174° | 5.65 |
| 5 | C1-C2-C5-C6 -165° | 6.16 |